Computed conformers (isolated molecules, atoms numbered as in the SMILES, hydrogens last, ±0.1 kcal/mol):

O=C(O)c1nc(Br)cc(-c2ccccc2)n1

conformer	shape	relative energy (kcal/mol)
1	O1-C2-O3-H17 -180°; O1-C2-C4-N5 179°; C8-C9-C10-C11 16°; hydrogen bond O3-H···N5 1.99 Å	0.00
2	O1-C2-O3-H17 -180°; O1-C2-C4-N5 2°; C8-C9-C10-C11 27°; hydrogen bond O3-H···N16 1.98 Å	0.70
3	O1-C2-O3-H17 0°; O1-C2-C4-N5 -179°; C8-C9-C10-C11 180°	2.46
4	O1-C2-O3-H17 0°; O1-C2-C4-N5 0°; C8-C9-C10-C11 0°	2.68

O=Cc1cc(O)nc(S)n1

conformer	shape	relative energy (kcal/mol)
1	O1-C2-C3-C4 1°; C4-C5-O6-H13 180°; N7-C8-S9-H14 179°	0.00
2	O1-C2-C3-C4 1°; C4-C5-O6-H13 180°; N7-C8-S9-H14 0°	0.26
3	O1-C2-C3-C4 -180°; C4-C5-O6-H13 -180°; N7-C8-S9-H14 180°	3.38
4	O1-C2-C3-C4 -179°; C4-C5-O6-H13 180°; N7-C8-S9-H14 0°	4.06
5	O1-C2-C3-C4 0°; C4-C5-O6-H13 0°; N7-C8-S9-H14 0°	4.16

O=Cc1cc([N+](=O)[O-])nc(Cl)n1

conformer	shape	relative energy (kcal/mol)
1	O1-C2-C3-C4 1°; C4-C5-N6-O7 0°	0.00
2	O1-C2-C3-C4 -179°; C4-C5-N6-O7 179°	3.94

OCc1cc(S)nc(Cl)n1

conformer	shape	relative energy (kcal/mol)
1	H11-O1-C2-C3 -5°; O1-C2-C3-C4 -176°; C4-C5-S6-H15 179°; hydrogen bond O1-H···N10 2.01 Å	0.00
2	H11-O1-C2-C3 180°; O1-C2-C3-C4 0°; C4-C5-S6-H15 -180°	0.62
3	H11-O1-C2-C3 -9°; O1-C2-C3-C4 -173°; C4-C5-S6-H15 -1°; hydrogen bond O1-H···N10 2.01 Å	1.04
4	H11-O1-C2-C3 -178°; O1-C2-C3-C4 0°; C4-C5-S6-H15 0°	1.51